Heats of reaction (computed, gas phase, 298.15 K, from a machine-learned potential, ±3 kJ/mol)

reaction	type	ΔH (kJ/mol)	Gibbs energy of reaction (kJ/mol)
CSC(C)COC(C)=O + water, O ⇌ acetic acid, CC(=O)O + CSC(C)CO	hydrolysis of the C(=O)-O bond	13	9
CSC(C)COC(C)=O + methane, C ⇌ ethane, CC + CSCCOC(C)=O	exchange of groups with methane	19	19
CSC(C)Cc1ccccc1 + hydrogen peroxide, OO ⇌ CC(Cc1ccccc1)S(C)=O + water, O	oxidation of the sulfur atom with hydrogen peroxide	-220	-215
CSC(C)Cc1ccccc1 + nitric acid, O[N+](=O)[O-] ⇌ CSC(C)Cc1cccc([N+](=O)[O-])c1 + water, O	nitration of the aromatic ring with nitric acid	-129	-123
CSCC(C)Br + hydrogen peroxide, OO ⇌ CC(Br)CS(C)=O + water, O	oxidation of the sulfur atom with hydrogen peroxide	-215	-209
CSCC(C)Br ⇌ CC=CSC + hydrogen bromide, Br	loss of hydrogen bromide	71	24